Conformers, calculated (gas phase, atoms numbered as in the SMILES, hydrogens last, ±0.1 kcal/mol)

CS(=O)(=O)c1cc(NC(=O)[C@H]2CC[C@H]3CNCO[C@@H]32)no1

conformer	shape	relative energy (kcal/mol)
1	C1-S2-C5-C6 119°; C6-C7-N8-C9 4°; C7-N8-C9-O10 -1°; N8-C9-C11-C12 -164°; C13 on C14 equatorial; C11 on C19 equatorial; hydrogen bond N8-H···O18 2.06 Å	0.00
2	C1-S2-C5-C6 -118°; C6-C7-N8-C9 5°; C7-N8-C9-O10 -1°; N8-C9-C11-C12 -167°; C13 on C14 equatorial; C11 on C19 equatorial; hydrogen bond N8-H···O18 2.07 Å	0.04
3	C1-S2-C5-C6 -116°; C6-C7-N8-C9 8°; C7-N8-C9-O10 0°; N8-C9-C11-C12 -167°; hydrogen bond N8-H···O18 2.04 Å	5.57
4	C1-S2-C5-C6 -120°; C6-C7-N8-C9 174°; C7-N8-C9-O10 175°; N8-C9-C11-C12 89°; C13 on C14 equatorial; C11 on C19 equatorial	6.81

CS(=O)(=O)c1cc(NCC#N)c2nnncc2n1

conformer	shape	relative energy (kcal/mol)
1	C1-S2-C5-C6 136°; C6-C7-N8-C9 -9°; C7-N8-C9-C10 -68°	0.00
2	C1-S2-C5-C6 -144°; C6-C7-N8-C9 -8°; C7-N8-C9-C10 -70°	0.39
3	C1-S2-C5-C6 -145°; C6-C7-N8-C9 -2°; C7-N8-C9-C10 -176°	0.93
4	C1-S2-C5-C6 -139°; C6-C7-N8-C9 155°; C7-N8-C9-C10 -57°	4.12

CS(=O)(=O)c1cc(O)cn1CN[C@H]1CNC[C@H]2CSC[C@H]21

conformer	shape	relative energy (kcal/mol)
1	C1-S2-C5-C6 89°; C6-C7-O8-H26 -171°; C9-N10-C11-N12 -114°; N10-C11-N12-C13 102°; C11-N12-C13-C14 170°; N12 on C13 equatorial; C18 on C17 equatorial; C20 on C21 axial	0.00
2	C1-S2-C5-C6 -97°; C6-C7-O8-H26 -2°; C9-N10-C11-N12 97°; N10-C11-N12-C13 -171°; C11-N12-C13-C14 168°; N12 on C13 equatorial; C18 on C17 equatorial; C20 on C21 axial	0.66
3	C1-S2-C5-C6 -2°; C6-C7-O8-H26 178°; C9-N10-C11-N12 55°; N10-C11-N12-C13 82°; C11-N12-C13-C14 95°; N12 on C13 axial; C18 on C17 axial; C20 on C21 equatorial	1.94
4	C1-S2-C5-C6 -4°; C6-C7-O8-H26 -2°; C9-N10-C11-N12 -55°; N10-C11-N12-C13 -76°; C11-N12-C13-C14 163°; N12 on C13 equatorial; C18 on C17 equatorial; C20 on C21 axial	3.33
5	C1-S2-C5-C6 -1°; C6-C7-O8-H26 -3°; C9-N10-C11-N12 -49°; N10-C11-N12-C13 -74°; C11-N12-C13-C14 169°; N12 on C13 equatorial; C18 on C17 equatorial; C20 on C21 axial	3.36

CS(=O)(=O)c1cc(O)cn1CN[C@H]1CNC[C@@H]2CSC[C@H]21

conformer	shape	relative energy (kcal/mol)
1	C1-S2-C5-C6 -95°; C6-C7-O8-H26 2°; C9-N10-C11-N12 -66°; N10-C11-N12-C13 -62°; C11-N12-C13-C14 91°; N12 on C13 axial; C18 on C17 equatorial; C20 on C21 equatorial	0.00
2	C1-S2-C5-C6 87°; C6-C7-O8-H26 179°; C9-N10-C11-N12 -84°; N10-C11-N12-C13 -167°; C11-N12-C13-C14 80°; N12 on C13 axial; C18 on C17 equatorial; C20 on C21 equatorial	3.11
3	C1-S2-C5-C6 -14°; C6-C7-O8-H26 -13°; C9-N10-C11-N12 92°; N10-C11-N12-C13 -59°; C11-N12-C13-C14 94°; N12 on C13 axial; C18 on C17 equatorial; C20 on C21 equatorial; hydrogen bond N12-H···O4 2.25 Å	3.14
4	C1-S2-C5-C6 -72°; C6-C7-O8-H26 -5°; C9-N10-C11-N12 109°; N10-C11-N12-C13 -60°; C11-N12-C13-C14 129°; N12 on C13 axial; C18 on C17 equatorial; C20 on C21 equatorial; hydrogen bond N12-H···O4 2.29 Å	4.26